Electron affinities of radicals, calculated (isolated molecules, 298.15 K, machine-learned potential, ±2 kJ/mol)

{"radical": "[C]#CCC(C=Cc1ccco1)OC=C", "anion": "[C-]#CCC(C=Cc1ccco1)OC=C", "electron_affinity_kj_per_mol": 309}
{"radical": "CN(C)c1cnc(C([O])=O)cn1", "anion": "CN(C)c1cnc(C(=O)[O-])cn1", "electron_affinity_kj_per_mol": 339}